## Electron affinities of radicals, computed (gas phase, 298.15 K, machine-learned potential, ±0.6 kcal/mol)

| radical | anion | electron affinity (kcal/mol) |
| --- | --- | --- |
| N#CCC1C[N]1 | N#CCC1C[N-]1 | 34.9 |
| N#C[CH]C1CN1 | N#C[CH-]C1CN1 | 39.2 |
| CP(C[N]C(CNc1cccnc1)c1ncc[nH]1)C1CCCS1 | CP(C[N-]C(CNc1cccnc1)c1ncc[nH]1)C1CCCS1 | 48.5 |
| [CH2]C(=O)Nc1ccc(S(C)(=O)=O)cn1 | [CH2-]C(=O)Nc1ccc(S(C)(=O)=O)cn1 | 55.1 |
| CP(CNC(C[N]c1cccnc1)c1ncc[nH]1)C1CCCS1 | CP(CNC(C[N-]c1cccnc1)c1ncc[nH]1)C1CCCS1 | 55.2 |
| [CH2]S(=O)(=O)c1ccc(NC(C)=O)nc1 | [CH2-]S(=O)(=O)c1ccc(NC(C)=O)nc1 | 58.7 |
| CP(CNC(CNc1cccnc1)C1=NC=C[N]1)C1CCCS1 | CP(CNC(CNc1cccnc1)c1ncc[n-]1)C1CCCS1 | 75.8 |
| CC(=O)[N]c1ccc(S(C)(=O)=O)cn1 | CC(=O)[N-]c1ccc(S(C)(=O)=O)cn1 | 79.5 |